## Bonds broken and formed, computed (isolated molecules, 298.15 K, bond dissociation enthalpies in kcal/mol, ±0.5 kcal/mol)

CC(C=O)CCC1CC1 + Br (hydrogen bromide) → CBr (bromomethane) + O=CCCCC1CC1
Broken: C-C in CC(C=O)CCC1CC1 79.3, Br-H in Br (hydrogen bromide) 87.2
Formed: C-Br in CBr (bromomethane) 70.2, C-H in O=CCCCC1CC1 90.5
ΔH = 166.5 - 160.7 = 5.8 kcal/mol

CC(C=O)CCCO + ClCl (chlorine) → CC(Cl)C=O + OCCCCl
Broken: C-C in CC(C=O)CCCO 79.6, Cl-Cl in ClCl (chlorine) 57.8
Formed: C-Cl in CC(Cl)C=O 73.1, C-Cl in OCCCCl 85.8
ΔH = 137.4 - 158.9 = -21.5 kcal/mol